## Proton affinities, computed (isolated molecules, 298.15 K, from a machine-learned potential, ±2 kJ/mol)

### N#Cc1ccc(-c2cccs2)o1

{"ion_formed": "[NH+]#Cc1ccc(-c2cccs2)o1", "atom": "N", "proton_affinity_kj_per_mol": 825}

### N#Cc1ccc(Br)o1

{"ion_formed": "[NH+]#Cc1ccc(Br)o1", "atom": "N", "proton_affinity_kj_per_mol": 790}

### N#Cc1ccc(C(=O)O)o1

{"ion_formed": "N#Cc1ccc(C(O)=[OH+])o1", "atom": "O", "proton_affinity_kj_per_mol": 792}
{"ion_formed": "[NH+]#Cc1ccc(C(=O)O)o1", "atom": "N", "proton_affinity_kj_per_mol": 776}

### N#Cc1ccc(C(N)=O)o1

{"ion_formed": "N#Cc1ccc(C(N)=[OH+])o1", "atom": "O", "proton_affinity_kj_per_mol": 841}
{"ion_formed": "[NH+]#Cc1ccc(C(N)=O)o1", "atom": "N", "proton_affinity_kj_per_mol": 777}

### N#Cc1ccc(C2CC2)o1

{"ion_formed": "[NH+]#Cc1ccc(C2CC2)o1", "atom": "N", "proton_affinity_kj_per_mol": 825}

### N#Cc1ccc(CN)o1

{"ion_formed": "N#Cc1ccc(C[NH3+])o1", "atom": "N", "proton_affinity_kj_per_mol": 878}
{"ion_formed": "[NH+]#Cc1ccc(CN)o1", "atom": "N", "proton_affinity_kj_per_mol": 814}

### N#Cc1ccc(OP(=O)(O)O)o1

{"ion_formed": "[NH+]#Cc1ccc(OP(=O)(O)O)o1", "atom": "N", "proton_affinity_kj_per_mol": 815}
{"ion_formed": "N#Cc1ccc(OP(O)(O)=[OH+])o1", "atom": "O", "proton_affinity_kj_per_mol": 811}
{"ion_formed": "N#Cc1ccc(OP(=O)(O)[OH2+])o1", "atom": "O", "proton_affinity_kj_per_mol": 683}
{"ion_formed": "N#Cc1ccc([OH+]P(=O)(O)O)o1", "atom": "O", "proton_affinity_kj_per_mol": 669}

### NC(=O)c1ccc(C(F)(F)F)o1

{"ion_formed": "NC(=[OH+])c1ccc(C(F)(F)F)o1", "atom": "O", "proton_affinity_kj_per_mol": 852}